Conformers (calculated, gas phase, atoms numbered as in the SMILES, hydrogens last, from a machine-learned potential, ±0.1 kcal/mol)

O/N=C/[C@H]1C[C@@H](B(O)O)NCN1

conformer	shape	relative energy (kcal/mol)
1	H13-O1-N2-C3 180°; N2-C3-C4-C5 118°; C5-C6-B7-O8 -31°; C6-B7-O8-H19 3°; C6-B7-O9-H20 -1°; C3 on C4 equatorial; B7 on C6 equatorial; hydrogen bond O9-H···N10 2.23 Å	0.00
2	H13-O1-N2-C3 180°; N2-C3-C4-C5 122°; C5-C6-B7-O8 -81°; C6-B7-O8-H19 176°; C6-B7-O9-H20 0°; C3 on C4 equatorial; B7 on C6 equatorial; hydrogen bond O9-H···N10 2.23 Å	0.02
3	H13-O1-N2-C3 180°; N2-C3-C4-C5 2°; C5-C6-B7-O8 -18°; C6-B7-O8-H19 4°; C6-B7-O9-H20 -180°; C3 on C4 equatorial; B7 on C6 equatorial	0.56
4	H13-O1-N2-C3 -180°; N2-C3-C4-C5 119°; C5-C6-B7-O8 -86°; C6-B7-O8-H19 -5°; C6-B7-O9-H20 -178°; C3 on C4 equatorial; B7 on C6 equatorial	1.02

O/N=C\[C@H]1C[C@@H](B(O)O)NCN1

conformer	shape	relative energy (kcal/mol)
1	H13-O1-N2-C3 19°; N2-C3-C4-C5 -175°; C5-C6-B7-O8 150°; C6-B7-O8-H19 0°; C6-B7-O9-H20 -177°; C3 on C4 equatorial; B7 on C6 equatorial; hydrogen bond O1-H···N12 1.86 Å; hydrogen bond O8-H···N10 2.28 Å	0.00
2	H13-O1-N2-C3 179°; N2-C3-C4-C5 83°; C5-C6-B7-O8 -82°; C6-B7-O8-H19 176°; C6-B7-O9-H20 -178°; C3 on C4 equatorial; B7 on C6 equatorial	3.96
3	H13-O1-N2-C3 -15°; N2-C3-C4-C5 -76°; C5-C6-B7-O8 -15°; C6-B7-O8-H19 5°; C6-B7-O9-H20 -179°; C3 on C4 equatorial; B7 on C6 equatorial; hydrogen bond O1-H···N12 1.83 Å	4.85
4	H13-O1-N2-C3 -14°; N2-C3-C4-C5 -78°; C5-C6-B7-O8 98°; C6-B7-O8-H19 -177°; C6-B7-O9-H20 175°; C3 on C4 equatorial; B7 on C6 equatorial; hydrogen bond O1-H···N12 1.83 Å	5.43

C[C@H](CC(F)F)c1ncn[nH]1

conformer	shape	relative energy (kcal/mol)
1	C1-C2-C3-C4 179°; C2-C3-C4-F5 -175°; C1-C2-C7-N8 71°	0.00
2	C1-C2-C3-C4 162°; C2-C3-C4-F5 -177°; C1-C2-C7-N8 173°	0.87
3	C1-C2-C3-C4 62°; C2-C3-C4-F5 57°; C1-C2-C7-N8 61°	1.38
4	C1-C2-C3-C4 140°; C2-C3-C4-F5 61°; C1-C2-C7-N8 -6°	2.02
5	C1-C2-C3-C4 -55°; C2-C3-C4-F5 71°; C1-C2-C7-N8 94°	2.16

COCCC(=O)CC(N)=O

conformer	shape	relative energy (kcal/mol)
1	C1-O2-C3-C4 178°; O2-C3-C4-C5 -61°; C3-C4-C5-O6 -71°; C4-C5-C7-C8 179°; C5-C7-C8-N9 9°; hydrogen bond N9-H···O6 1.94 Å	0.00
2	C1-O2-C3-C4 -179°; O2-C3-C4-C5 180°; C3-C4-C5-O6 5°; C4-C5-C7-C8 -146°; C5-C7-C8-N9 -39°; hydrogen bond N9-H···O6 2.00 Å	0.45
3	C1-O2-C3-C4 180°; O2-C3-C4-C5 53°; C3-C4-C5-O6 -133°; C4-C5-C7-C8 157°; C5-C7-C8-N9 33°; hydrogen bond N9-H···O6 1.97 Å	0.55
4	C1-O2-C3-C4 -174°; O2-C3-C4-C5 57°; C3-C4-C5-O6 91°; C4-C5-C7-C8 115°; C5-C7-C8-N9 41°; hydrogen bond N9-H···O6 2.09 Å	0.60
5	C1-O2-C3-C4 -179°; O2-C3-C4-C5 -57°; C3-C4-C5-O6 147°; C4-C5-C7-C8 -69°; C5-C7-C8-N9 -82°	1.37